Computed tautomeric equilibria (gas phase, 298.15 K, ±2 kJ/mol)

tautomer A,tautomer B,ΔH (A to B) (kJ/mol),ΔG (A to B) (kJ/mol)
C=CC1=CC(C(N)=O)C=CN1,CCc1cc(C(N)=O)ccn1,-120.9,-120.0
CC=C1C=C(C(=N)O)C=CN1,CCc1cc(C(N)=O)ccn1,-127.7,-127.1
CCc1cc(C(=N)O)ccn1,CCc1cc(C(N)=O)ccn1,-47.0,-48.5
C=CC1=CC(C(=N)O)C=CN1,CCc1cc(C(N)=O)ccn1,-167.8,-168.4
CC=C1C=C(C2CC2)C=CN1,CCc1cc(C2CC2)ccn1,-92.4,-89.9
C=CC1=CC(C=O)C=CN1,CCc1cc(C=O)ccn1,-129.2,-127.5
C=CC1=CC(=CO)C=CN1,CCc1cc(C=O)ccn1,-122.3,-121.9
CC=C1C=C(CO)C=CN1,CCc1cc(CO)ccn1,-84.4,-82.9
CC=C1C=C(Cc2ccccc2)C=CN1,CCc1cc(Cc2ccccc2)ccn1,-85.9,-84.3
CC=C1C=C(N(C)C)C=CN1,CCc1cc(N(C)C)ccn1,-94.3,-94.8
CC=C1CC(=N)CC=N1,CCc1cc(N)ccn1,-125.7,-124.8
CC=C1C=C(N)C=CN1,CCc1cc(N)ccn1,-95.3,-93.7
CC=C1C=C(N)CC=N1,CCc1cc(N)ccn1,-109.1,-107.7
CC=C1CC(N)=CC=N1,CCc1cc(N)ccn1,-110.9,-110.0
CC=C1C=C(OC(C)=O)C=CN1,CCc1cc(OC(C)=O)ccn1,-89.0,-87.0
C=C(O)OC1=CC(=CC)NC=C1,CCc1cc(OC(C)=O)ccn1,-192.2,-191.8
C=C(O)Oc1ccnc(CC)c1,CCc1cc(OC(C)=O)ccn1,-103.5,-105.3
CC=C1C=C(OC)C=CN1,CCc1cc(OC)ccn1,-88.8,-87.1